Conformers, computed (gas phase, atoms numbered as in the SMILES, hydrogens last, ±0.4 kJ/mol)

O=C[C@@]12CCC[C@@H](C(=O)N[C@H]3CCCCN3)[C@]1(O)NCO2:

| conformer | shape | energy above the lowest (kJ/mol) |
| --- | --- | --- |
| 1 | O1-C2-C3-C4 142°; C6-C7-C8-O9 76°; C7-C8-N10-C11 172°; C8-N10-C11-C12 71°; C7-C17-O18-H41 -35°; C2 on C3 equatorial; O21 on C3 axial; C8 on C7 equatorial; O18 on C17 axial; N19 on C17 equatorial; N10 on C11 axial; hydrogen bond O18-H···O9 1.77 Å | 0.00 |
| 2 | O1-C2-C3-C4 145°; C6-C7-C8-O9 -22°; C7-C8-N10-C11 171°; C8-N10-C11-C12 74°; C7-C17-O18-H41 -53°; C2 on C3 equatorial; O21 on C3 axial; C8 on C7 equatorial; O18 on C17 axial; N19 on C17 equatorial; N10 on C11 axial; hydrogen bond N10-H···N19 2.08 Å | 7.92 |
| 3 | O1-C2-C3-C4 -6°; C6-C7-C8-O9 79°; C7-C8-N10-C11 172°; C8-N10-C11-C12 71°; C7-C17-O18-H41 -34°; C2 on C3 equatorial; O21 on C3 axial; C8 on C7 equatorial; O18 on C17 axial; N19 on C17 equatorial; N10 on C11 axial; hydrogen bond O18-H···O9 1.76 Å | 8.66 |
| 4 | O1-C2-C3-C4 116°; C6-C7-C8-O9 93°; C7-C8-N10-C11 178°; C8-N10-C11-C12 93°; C7-C17-O18-H41 -47°; C2 on C3 equatorial; O21 on C3 axial; C8 on C7 equatorial; O18 on C17 axial; N19 on C17 equatorial; N10 on C11 equatorial; hydrogen bond O18-H···O9 1.84 Å | 15.28 |
| 5 | O1-C2-C3-C4 142°; C6-C7-C8-O9 73°; C7-C8-N10-C11 175°; C8-N10-C11-C12 62°; C7-C17-O18-H41 -33°; hydrogen bond O18-H···O9 1.78 Å | 21.29 |

C[Si](C)(C)CC=O:

| conformer | shape | energy above the lowest (kJ/mol) |
| --- | --- | --- |
| 1 | C1-Si2-C5-C6 55°; Si2-C5-C6-O7 89° | 0.00 |
| 2 | C1-Si2-C5-C6 61°; Si2-C5-C6-O7 1° | 7.96 |

CSC[C@@H](O)CCN:

| conformer | shape | energy above the lowest (kJ/mol) |
| --- | --- | --- |
| 1 | C1-S2-C3-C4 -79°; S2-C3-C4-O5 167°; C3-C4-O5-H15 164°; C3-C4-C6-C7 174°; C4-C6-C7-N8 64°; hydrogen bond O5-H···N8 1.95 Å | 0.00 |
| 2 | C1-S2-C3-C4 -80°; S2-C3-C4-O5 67°; C3-C4-O5-H15 164°; C3-C4-C6-C7 174°; C4-C6-C7-N8 64°; hydrogen bond O5-H···N8 1.93 Å | 2.10 |
| 3 | C1-S2-C3-C4 73°; S2-C3-C4-O5 56°; C3-C4-O5-H15 -48°; C3-C4-C6-C7 58°; C4-C6-C7-N8 53° | 8.13 |
| 4 | C1-S2-C3-C4 72°; S2-C3-C4-O5 55°; C3-C4-O5-H15 -45°; C3-C4-C6-C7 178°; C4-C6-C7-N8 -179° | 8.23 |
| 5 | C1-S2-C3-C4 73°; S2-C3-C4-O5 55°; C3-C4-O5-H15 -45°; C3-C4-C6-C7 68°; C4-C6-C7-N8 178° | 12.11 |